Conformers, calculated (gas phase, atoms numbered as in the SMILES, hydrogens last, machine-learned potential, ±0.004 eV):

C=C/C=C(/C(=O)OC(C)=O)c1ccccc1:

conformer	shape	energy above the lowest (eV)
1	C1-C2-C3-C4 178°; C3-C4-C5-O6 -15°; C4-C5-O7-C8 -63°; C5-O7-C8-C9 165°; C3-C4-C11-C12 -61°	0.000
2	C1-C2-C3-C4 177°; C3-C4-C5-O6 -179°; C4-C5-O7-C8 -170°; C5-O7-C8-C9 35°; C3-C4-C11-C12 124°	0.052
3	C1-C2-C3-C4 -176°; C3-C4-C5-O6 -167°; C4-C5-O7-C8 91°; C5-O7-C8-C9 178°; C3-C4-C11-C12 54°	0.053
4	C1-C2-C3-C4 177°; C3-C4-C5-O6 2°; C4-C5-O7-C8 -171°; C5-O7-C8-C9 47°; C3-C4-C11-C12 -59°	0.056

C=C/C=C(\C(=O)OC(C)=O)c1ccccc1:

conformer	shape	energy above the lowest (eV)
1	C1-C2-C3-C4 -179°; C3-C4-C5-O6 31°; C4-C5-O7-C8 52°; C5-O7-C8-C9 -163°; C3-C4-C11-C12 -134°	0.000
2	C1-C2-C3-C4 -179°; C3-C4-C5-O6 -33°; C4-C5-O7-C8 -149°; C5-O7-C8-C9 -156°; C3-C4-C11-C12 138°	0.083
3	C1-C2-C3-C4 -179°; C3-C4-C5-O6 -26°; C4-C5-O7-C8 -171°; C5-O7-C8-C9 49°; C3-C4-C11-C12 137°	0.088
4	C1-C2-C3-C4 178°; C3-C4-C5-O6 -127°; C4-C5-O7-C8 173°; C5-O7-C8-C9 -48°; C3-C4-C11-C12 140°	0.123
5	C1-C2-C3-C4 177°; C3-C4-C5-O6 -157°; C4-C5-O7-C8 -168°; C5-O7-C8-C9 40°; C3-C4-C11-C12 -49°	0.142